**Electron affinities of radicals (calculated, gas phase, 298.15 K, machine-learned potential, ±2 kJ/mol)**

radical	anion	electron affinity (kJ/mol)
CP(C)C1CC2c3nc[nH]c3[N]C2S1	CP(C)C1CC2c3nc[nH]c3[N-]C2S1	144.0
CP(C)C1CC2C3=C([N]C=N3)NC2S1	CP(C)C1CC2c3nc[n-]c3NC2S1	204.2
COc1cc(C)cc(S([NH])(=O)=O)c1	COc1cc(C)cc(S([NH-])(=O)=O)c1	324.9